## Calculated geometry (gas phase, Å, at the energy minimum)

40
C12H19BO6S2
H 3.27 -2.04 1.00
S 2.66 0.69 0.06
C 0.93 0.18 -0.15
H -3.67 1.03 -1.30
C -1.26 -1.35 -1.66
H 0.34 0.70 0.61
H -0.55 3.47 -1.76
H -0.48 -1.49 -2.40
H 1.37 -1.79 -0.79
C -2.16 1.44 0.17
C 2.62 -1.53 1.71
H -2.18 0.17 -2.81
H 0.97 -2.89 1.41
O -0.41 3.32 -2.71
H -1.74 0.91 1.03
H 1.94 2.35 1.75
H 1.56 0.79 4.68
H -0.76 -2.82 -0.18
H -2.77 2.25 0.53
H 2.83 -1.93 2.70
S -2.59 -2.55 -2.03
H -3.31 -0.36 -0.28
H 4.00 0.11 1.88
O -0.50 1.51 -4.01
C -0.70 1.16 -1.64
C -1.79 0.08 -1.79
B 2.18 0.79 2.84
O -1.08 2.01 -0.58
O 1.98 0.19 4.05
C -0.53 2.00 -2.92
H 0.52 -1.35 2.11
C -0.71 -1.73 -0.28
O 0.61 0.66 -1.44
H -2.91 -2.06 -3.23
H -1.36 -1.32 0.50
C -2.87 0.50 -0.79
C 2.93 -0.04 1.71
C 0.74 -1.32 -0.03
C 1.16 -1.81 1.36
O 1.74 2.07 2.65

Structure: O=C(O)[C@@]12OCC[C@@H]1[C@H](S)C[C@@H]1CC[C@H](B(O)O)S[C@H]1O2

15
C2H7BO4S
H -0.91 -1.47 1.11
O -0.06 0.42 1.09
H 2.94 0.54 2.00
H -0.17 1.39 -1.21
O 1.81 -1.02 0.54
H -1.04 0.94 -2.70
B 1.27 0.03 1.19
H -2.02 -0.08 1.00
O 2.02 0.80 2.03
C -1.05 -0.47 0.69
C -1.07 0.95 -1.62
H 1.29 -1.32 -0.23
S -1.17 -0.76 -1.10
O 0.11 -1.41 -1.52
H -1.96 1.47 -1.26

Structure: C[S@@](=O)COB(O)O

20
C8H9FO2
C -0.67 -3.55 0.96
H -0.44 3.10 -2.27
C -0.07 3.32 -1.27
C 0.34 -0.17 0.19
C 0.48 -2.59 0.79
C 0.17 -1.46 -0.13
C 0.10 4.59 -0.91
H -1.22 -4.99 2.01
H 0.72 0.08 1.17
F -0.17 5.60 -1.75
O -1.65 -3.60 0.26
H -0.32 0.67 -1.70
C 0.22 2.22 -0.38
C 0.05 0.92 -0.71
O -0.46 -4.39 1.99
H 0.46 4.93 0.05
H 0.59 2.46 0.61
H 0.78 -2.23 1.78
H 1.31 -3.19 0.42
H -0.23 -1.73 -1.11

Structure: O=C(O)C/C=C/C=C/C=C/F